Geometry, calculated (gas phase, Å, at the energy minimum)

29
C9H14O3S3
O 0.754 1.976 -1.906
H 3.215 -0.520 -1.913
H -0.060 -2.885 1.157
S -2.484 1.955 1.257
H -0.627 -0.707 -1.640
H 1.001 -1.610 1.759
C -2.886 0.477 2.203
H -2.362 0.606 -0.730
H -3.380 0.819 3.110
H 0.726 -2.505 -1.066
S 1.150 0.608 -2.115
H -3.578 -0.152 1.643
H 3.339 1.208 -2.331
C 0.889 -1.653 -0.410
C 0.187 -0.400 -0.978
O 1.707 0.748 1.203
C 0.590 1.156 0.978
C 2.857 0.479 -1.682
C -0.449 0.340 0.220
S -1.462 -0.514 2.709
C -1.647 1.206 -0.163
C 0.272 -1.863 0.991
H 3.002 0.736 -0.638
C -0.898 -0.889 1.042
O 0.995 0.011 -3.411
H 1.959 -1.499 -0.317
H -1.335 2.041 -0.789
H 0.272 2.153 1.313
H -1.749 -1.323 0.504
SMILES: CS(=O)(=O)[C@H]1CC[C@H]2SCSC[C@@]21C=O